**Bond strengths, computed (isolated molecules, 298.15 K, machine-learned potential, ±1.9 kJ/mol)**

C=CCC=CB(O)O:

bond	radicals formed	bond dissociation enthalpy (kJ/mol)
C-C	vinyl radical, [CH]=C + [CH2]C=CB(O)O	352
C-C	allyl radical, [CH2]C=C + [CH]=CB(O)O	351
C-B	[CH]=CCC=C + O[B]O	486
B-O	C=CCC=C[B]O + hydroxyl radical, [OH]	621
C-H	[CH]=CCC=CB(O)O + hydrogen atom, [H]	465
C-H	C=[C]CC=CB(O)O + hydrogen atom, [H]	454
C-H	C=C[CH]C=CB(O)O + hydrogen atom, [H]	310
C-H	C=CC[C]=CB(O)O + hydrogen atom, [H]	447
C-H	C=CCC=[C]B(O)O + hydrogen atom, [H]	437
O-H	C=CCC=CB([O])O + hydrogen atom, [H]	481

C=CCC=CC#N:

bond	radicals formed	bond dissociation enthalpy (kJ/mol)
C-C	vinyl radical, [CH]=C + [CH2]C=CC#N	350
C-C	allyl radical, [CH2]C=C + [CH]=CC#N	376
C-C	[CH]=CCC=C + [C]#N	558
C-H	[CH]=CCC=CC#N + hydrogen atom, [H]	466
C-H	C=[C]CC=CC#N + hydrogen atom, [H]	455
C-H	C=C[CH]C=CC#N + hydrogen atom, [H]	318
C-H	C=CC[C]=CC#N + hydrogen atom, [H]	462
C-H	C=CCC=[C]C#N + hydrogen atom, [H]	449